Computed forces (±9 meV/Å), one bond to hydrogen stretched or pressed. Atoms in the order of the SMILES, hydrogens last

molecule,bond,relaxed length (Å),length (Å),"force on H, away from its neighbour (meV/Å)",energy above the relaxed shape (meV)
CC(=O)C[SiH2]OCC#N,C4–H13,1.097,1.207,-2582,160
C#CC/C=C/C=N/[N+](=O)[O-],C1–H11,1.062,0.934,7383,415
C/C=C\[C@@H]1C[C@@H]1[S@@](C)=O,C8–H21,1.087,1.001,3747,149
C#CC[C@@H]1C[C@@H]1/C=C\CF,C7–H18,1.084,0.954,6568,376
CC(C)CC(=O)OC(=O)CCC(=O)O,O14–H28,0.966,1.256,-5700,1143
NC(=O)c1cccc(Cc2ccc(N)cc2)c1,C17–H31,1.083,0.996,3868,154
C/C=C/[C@@H](C=O)c1ccc(C)cc1,C11–H24,1.088,1.001,3739,150